**Computed heats of reaction (isolated molecules, 298.15 K, machine-learned potential, ±3 kJ/mol)**

reaction: type; ΔH (kJ/mol)
COC(=O)C1CC(=O)N(C(C)C)C1 + chlorine (ClCl) = COC(=O)C1CC(=O)N(C(C)C)C1Cl + hydrogen chloride (Cl): chlorination of a saturated carbon; -138
COC(=O)C1CC(=O)N(C(C)C)C1 + water (O) = CC(C)N1CC(C(=O)O)CC1=O + methanol (CO): hydrolysis of the C(=O)-O bond; 22
COC(=O)C1CC(=O)N(C(C)C)C1 + chlorine (ClCl) = COC(=O)C1CN(C(C)C)C(=O)C1Cl + hydrogen chloride (Cl): chlorination of a saturated carbon; -114
COC(=O)C1CC(=O)N(C(C)C)C1 + methane (C) = CC1CC(=O)N(C(C)C)C1 + methyl formate (COC=O): exchange of groups with methane; 34
COC(=O)C1CC(=O)N(C2CC2)C1 + methane (C) = CC1CC(=O)N(C2CC2)C1 + methyl formate (COC=O): exchange of groups with methane; 33
COC(=O)C1CC(=O)N(C2CC2)C1 + water (O) = methanol (CO) + O=C(O)C1CC(=O)N(C2CC2)C1: hydrolysis of the C(=O)-O bond; 21
COC(=O)C1CC(=O)N(C2CC2)C1 + chlorine (ClCl) = COC(=O)C1CN(C2CC2)C(=O)C1Cl + hydrogen chloride (Cl): chlorination of a saturated carbon; -113
COC(=O)C1CC(=O)N(C2CC2)C1 + hydrogen ([H][H]) = COC(=O)C1CC(=O)N(C(C)C)C1: opening of the three-membered ring with hydrogen; -167